# Electron affinities of radicals (computed, gas phase, 298.15 K, from a machine-learned potential, ±0.03 eV)

radical: anion, electron affinity (eV)
[CH2]C(=O)NC1C=CCCC1c1ccc(C)cc1: [CH2-]C(=O)NC1C=CCCC1c1ccc(C)cc1, 1.670
CC(=O)[N]C1C=CCCC1c1ccc(C)cc1: CC(=O)[N-]C1C=CCCC1c1ccc(C)cc1, 2.824